**Conformers, calculated (isolated molecules, atoms numbered as in the SMILES, hydrogens last, ±0.4 kJ/mol)**

C#C/C=C/C(=C)CF

{"conformer": "1", "shape": "C3-C4-C5-C6 -180°; C4-C5-C7-F8 -180°", "relative_energy_kj_per_mol": 0.00}
{"conformer": "2", "shape": "C3-C4-C5-C6 -35°; C4-C5-C7-F8 176°", "relative_energy_kj_per_mol": 10.34}

C#C/C=C/C(=C)Cl

{"conformer": "1", "shape": "C3-C4-C5-C6 180°", "relative_energy_kj_per_mol": 0.00}
{"conformer": "2", "shape": "C3-C4-C5-C6 35°", "relative_energy_kj_per_mol": 12.83}

C#C/C=C\C(=C)F

{"conformer": "1", "shape": "C3-C4-C5-C6 180°", "relative_energy_kj_per_mol": 0.00}
{"conformer": "2", "shape": "C3-C4-C5-C6 -3°", "relative_energy_kj_per_mol": 0.41}

C#C/C=C/C(=C)[Si](C)(C)C

{"conformer": "1", "shape": "C3-C4-C5-C6 -180°; C4-C5-Si7-C8 61°", "relative_energy_kj_per_mol": 0.00}
{"conformer": "2", "shape": "C3-C4-C5-C6 -42°; C4-C5-Si7-C8 180°", "relative_energy_kj_per_mol": 7.61}

C#C/C=C\C(=C)[Si](C)(C)C

{"conformer": "1", "shape": "C3-C4-C5-C6 47°; C4-C5-Si7-C8 -59°", "relative_energy_kj_per_mol": 0.00}
{"conformer": "2", "shape": "C3-C4-C5-C6 -49°; C4-C5-Si7-C8 57°", "relative_energy_kj_per_mol": 0.05}

C#C/C=C/C(=C)c1ccc(F)cc1

{"conformer": "1", "shape": "C3-C4-C5-C6 -180°; C4-C5-C7-C8 -90°", "relative_energy_kj_per_mol": 0.00}
{"conformer": "2", "shape": "C3-C4-C5-C6 -38°; C4-C5-C7-C8 147°", "relative_energy_kj_per_mol": 4.21}